Enthalpies of homolysis of C#CC1CN(C(F)(F)F)CCO1 (computed, isolated molecules, 298.15 K, ±0.5 kcal/mol)

bond	radicals formed	enthalpy of homolysis (kcal/mol)
C-H	C#C[C]1CN(C(F)(F)F)CCO1 + [H]	87.2
C-N	C#CC1C[N]CCO1 + F[C](F)F	96.5
C-H	C#CC1CN(C(F)(F)F)[CH]CO1 + [H]	96.8
C-H	C#CC1[CH]N(C(F)(F)F)CCO1 + [H]	97.3
C-H	C#CC1CN(C(F)(F)F)C[CH]O1 + [H]	98.9
C-C	[C]#C + FC(F)(F)N1C[CH]OCC1	120.5
C-F	C#CC1CN([C](F)F)CCO1 + [F]	125.2
C-H	[C]#CC1CN(C(F)(F)F)CCO1 + [H]	133.7